Relaxed molecules: calculated positions (Å); atoms in no particular order

N1: at (-1.742, 0.746, -2.204)
C2: at (-0.405, -0.196, -0.463)
H3: at (2.536, -0.853, 1.189)
H4: at (-0.765, -1.173, -0.768)
N5: at (-2.074, 1.805, -2.745)
C6: at (0.553, -0.134, 0.686)
C7: at (-0.096, -0.692, 1.952)
H8: at (-0.995, -0.136, 2.211)
C9: at (1.832, -0.903, 0.359)
H10: at (1.605, -1.954, 0.174)
C11: at (-0.833, 0.878, -1.125)
H12: at (0.595, -0.644, 2.793)
H13: at (-0.510, 1.881, -0.870)
N14: at (-2.455, 2.704, -3.323)
H15: at (0.812, 0.914, 0.859)
H16: at (-0.374, -1.737, 1.805)
H17: at (2.316, -0.502, -0.530)

Bonds of each atom but hydrogen, with their lengths:
N1: N5 1.235, C11 1.417
C2: H4 1.085, C6 1.497, C11 1.332
N5: N1 1.235, N14 1.135
C6: C2 1.497, C7 1.528, C9 1.528, H15 1.093
C7: C6 1.528, H8 1.088, H12 1.090, H16 1.091
C9: H3 1.090, C6 1.528, H10 1.091, H17 1.089
C11: N1 1.417, C2 1.332, H13 1.084
N14: N5 1.135

Double bonds: N1=N5, C2=C11, N5=N14

SMILES: CC(C)/C=C/N=[N+]=[N-]

Atoms in the order of the SMILES: C7, C6, C9, C2, C11, N1, N5, N14

---

H1: at (-3.623, 1.683, 0.842)
H2: at (1.774, -1.710, 1.200)
O3: at (1.467, -0.772, -1.991)
C4: at (2.006, -0.668, -0.697)
C5: at (-2.624, 1.538, 0.447)
S6: at (1.856, 1.031, -0.023)
C7: at (1.364, -1.669, 0.200)
H8: at (0.134, 1.263, 2.202)
H9: at (3.092, -0.820, -0.706)
C10: at (0.114, 1.188, 0.090)
C11: at (0.348, -2.449, -0.157)
H12: at (-0.449, 1.222, -0.831)
H13: at (-2.361, 2.366, -0.213)
H14: at (-0.062, -2.406, -1.154)
H15: at (1.830, -0.050, -2.510)
C16: at (-0.454, 1.305, 1.296)
H17: at (-2.575, 0.600, -0.109)
O18: at (-1.758, 1.497, 1.568)
H19: at (-0.081, -3.148, 0.546)

Bonds of each atom but hydrogen, with their lengths:
O3: C4 1.406, H15 0.960
C4: O3 1.406, S6 1.834, C7 1.490, H9 1.097
C5: H1 1.084, H13 1.091, H17 1.092, O18 1.417
S6: C4 1.834, C10 1.753
C7: H2 1.082, C4 1.490, C11 1.330
C10: S6 1.753, H12 1.080, C16 1.338
C11: C7 1.330, H14 1.079, H19 1.080
C16: H8 1.081, C10 1.338, O18 1.346
O18: C5 1.417, C16 1.346

Double bonds: C7=C11, C10=C16

SMILES: C=C[C@@H](O)S/C=C/OC

Atoms in the order of the SMILES: C11, C7, C4, O3, S6, C10, C16, O18, C5

---

C1: at (-1.501, -0.409, -0.267)
N2: at (-0.017, 0.490, 1.412)
H3: at (2.086, 0.276, -2.178)
H4: at (0.109, -0.472, 1.712)
C5: at (0.900, -0.099, -0.792)
H6: at (1.088, 1.824, 2.178)
H7: at (-0.505, -2.062, -0.102)
H8: at (-0.469, 1.483, -0.358)
H9: at (-2.349, 0.023, 0.258)
H10: at (-1.721, -0.417, -1.338)
O11: at (-1.335, -1.715, 0.241)
O12: at (1.279, 1.083, 1.600)
C13: at (-0.274, 0.469, -0.017)
O14: at (1.349, -1.206, -0.616)
O15: at (1.361, 0.734, -1.733)

Bonds of each atom but hydrogen, with their lengths:
C1: H9 1.087, H10 1.093, O11 1.411, C13 1.529
N2: H4 1.016, O12 1.438, C13 1.452
C5: C13 1.517, O14 1.207, O15 1.339
O11: C1 1.411, H7 0.963
O12: N2 1.438, H6 0.959
C13: C1 1.529, N2 1.452, C5 1.517, H8 1.087
O14: C5 1.207
O15: H3 0.966, C5 1.339

Double bond: C5=O14

SMILES: O=C(O)[C@@H](CO)NO

Atoms in the order of the SMILES: O14, C5, O15, C13, C1, O11, N2, O12

---

Br1: at (-1.633, 1.364, -1.796)
H2: at (-0.645, 2.198, 0.308)
H3: at (2.459, 1.937, -0.647)
C4: at (-0.024, 0.129, 0.285)
O5: at (1.733, 1.689, -0.077)
H6: at (1.071, 0.377, -1.547)
H7: at (-1.022, -3.199, 0.545)
H8: at (-0.846, -1.398, -1.077)
H9: at (-0.355, -2.094, 1.868)
C10: at (-0.544, -1.236, -0.048)
C11: at (-0.645, -2.229, 0.833)
H12: at (0.211, 0.164, 1.354)
C13: at (1.265, 0.407, -0.472)
H14: at (-1.961, 1.036, 0.632)
C15: at (-1.056, 1.226, 0.065)
H16: at (1.993, -0.369, -0.225)

Bonds of each atom but hydrogen, with their lengths:
Br1: C15 1.953
C4: C10 1.498, H12 1.095, C13 1.520, C15 1.522
O5: H3 0.956, C13 1.421
C10: C4 1.498, H8 1.085, C11 1.331
C11: H7 1.080, H9 1.083, C10 1.331
C13: C4 1.520, O5 1.421, H6 1.093, H16 1.092
C15: Br1 1.953, H2 1.083, C4 1.522, H14 1.085

Double bond: C10=C11

SMILES: C=C[C@@H](CO)CBr

Atoms in the order of the SMILES: C11, C10, C4, C13, O5, C15, Br1

---

C1: at (-0.797, -0.147, -0.478)
C2: at (-0.321, 2.576, -0.985)
H3: at (0.275, -0.255, -2.186)
H4: at (-0.701, 3.522, -1.363)
H5: at (-1.599, -0.064, 1.469)
O6: at (-1.867, 1.089, -2.513)
H7: at (-0.103, -1.535, 2.582)
H8: at (0.488, 2.221, -1.620)
H9: at (-1.999, -0.985, -1.716)
H10: at (0.008, 2.695, 0.047)
C11: at (0.113, -1.367, 1.526)
O12: at (2.224, -0.244, 1.182)
H13: at (1.181, 0.171, -0.856)
C14: at (1.607, -1.254, 1.411)
N15: at (0.412, -0.392, -1.191)
O16: at (-1.752, -1.119, -0.790)
H17: at (3.161, -2.271, 1.571)
C18: at (-0.608, -0.124, 1.024)
H19: at (-0.043, 0.761, 1.318)
H20: at (-0.214, -2.257, 0.992)
O21: at (2.211, -2.431, 1.639)
S22: at (-1.677, 1.411, -1.063)

Bonds of each atom but hydrogen, with their lengths:
C1: N15 1.425, O16 1.398, C18 1.514, S22 1.883
C2: H4 1.087, H8 1.088, H10 1.090, S22 1.789
O6: S22 1.497
C11: H7 1.091, C14 1.503, C18 1.522, H20 1.088
O12: C14 1.205
C14: C11 1.503, O12 1.205, O21 1.342
N15: C1 1.425, H3 1.014, H13 1.010
O16: C1 1.398, H9 0.968
C18: C1 1.514, H5 1.088, C11 1.522, H19 1.090
O21: C14 1.342, H17 0.966
S22: C1 1.883, C2 1.789, O6 1.497

Double bonds: O6=S22, O12=C14

SMILES: C[S@@](=O)[C@](N)(O)CCC(=O)O

Atoms in the order of the SMILES: C2, S22, O6, C1, N15, O16, C18, C11, C14, O12, O21

---

H1: at (-1.254, 2.895, 0.361)
H2: at (1.556, 0.623, 0.818)
F3: at (-1.113, 2.991, -2.256)
C4: at (-0.781, -0.550, -0.127)
C5: at (1.668, -0.400, 0.463)
F6: at (0.856, 2.894, -1.333)
H7: at (0.830, -2.640, -0.923)
O8: at (-1.709, 0.667, 1.644)
C9: at (-1.143, 0.794, 0.410)
C10: at (-0.318, 2.206, -1.472)
C11: at (0.574, -2.632, 0.138)
H12: at (2.485, -0.864, 1.017)
H13: at (1.960, -0.358, -0.588)
H14: at (-1.666, -1.185, -0.038)
H15: at (-0.100, 1.298, -2.024)
H16: at (-1.910, 1.540, 1.991)
H17: at (0.119, -1.228, 1.688)
C18: at (-0.952, 1.991, -0.157)
H19: at (-0.531, -0.490, -1.185)
C20: at (0.384, -1.203, 0.629)
H21: at (-0.332, -3.222, 0.271)
H22: at (1.382, -3.124, 0.678)

Bonds of each atom but hydrogen, with their lengths:
F3: C10 1.365
C4: C9 1.492, H14 1.093, H19 1.089, C20 1.535
C5: H2 1.089, H12 1.091, H13 1.092, C20 1.523
F6: C10 1.368
O8: C9 1.364, H16 0.961
C9: C4 1.492, O8 1.364, C18 1.338
C10: F3 1.365, F6 1.368, H15 1.085, C18 1.476
C11: H7 1.091, C20 1.523, H21 1.089, H22 1.089
C18: H1 1.085, C9 1.338, C10 1.476
C20: C4 1.535, C5 1.523, C11 1.523, H17 1.092

Double bond: C9=C18

SMILES: CC(C)C/C(O)=C\C(F)F

Atoms in the order of the SMILES: C11, C20, C5, C4, C9, O8, C18, C10, F6, F3

---

H1: at (0.789, 3.227, -1.474)
C2: at (0.963, -0.220, 1.789)
H3: at (-0.623, 1.785, -0.091)
O4: at (-0.679, -2.403, -1.248)
H5: at (-3.029, -0.907, -1.678)
H6: at (1.339, 0.792, 1.749)
C7: at (-2.268, -0.313, -1.179)
H8: at (1.400, -0.375, -0.912)
H9: at (-2.343, 0.727, -1.491)
C10: at (0.980, 2.167, -1.399)
C11: at (1.290, -0.976, 2.833)
H12: at (-0.040, -1.621, 0.725)
F13: at (0.832, -2.242, 2.924)
H14: at (1.821, 1.771, -1.952)
S15: at (-0.700, -0.996, -1.724)
C16: at (0.402, -0.097, -0.550)
N17: at (0.104, -0.616, 0.764)
H18: at (1.897, -0.666, 3.665)
H19: at (-2.346, -0.417, -0.099)
C20: at (0.209, 1.378, -0.652)

Bonds of each atom but hydrogen, with their lengths:
C2: H6 1.080, C11 1.330, N17 1.395
O4: S15 1.485
C7: H5 1.087, H9 1.088, S15 1.795, H19 1.088
C10: H1 1.080, H14 1.082, C20 1.332
C11: C2 1.330, F13 1.349, H18 1.076
F13: C11 1.349
S15: O4 1.485, C7 1.795, C16 1.844
C16: H8 1.097, S15 1.844, N17 1.444, C20 1.491
N17: C2 1.395, H12 1.016, C16 1.444
C20: H3 1.083, C10 1.332, C16 1.491

Double bonds: C2=C11, O4=S15, C10=C20

SMILES: C=C[C@@H](N/C=C\F)[S@](C)=O

Atoms in the order of the SMILES: C10, C20, C16, N17, C2, C11, F13, S15, C7, O4

---

H1: at (4.056, -2.869, -0.237)
C2: at (0.112, -1.190, -1.079)
H3: at (0.997, -0.597, -0.828)
H4: at (1.465, -1.758, 1.333)
C5: at (-0.129, -3.262, -2.370)
H6: at (2.255, -3.224, 1.943)
C7: at (-1.521, 4.908, 0.276)
C8: at (-1.250, 2.526, 0.514)
H9: at (-1.822, -0.033, 1.314)
H10: at (-0.617, 3.655, -1.208)
C11: at (-1.155, 0.057, 0.468)
C12: at (-0.794, 1.248, -0.034)
C13: at (-1.082, 3.693, -0.233)
N14: at (-2.110, 5.050, 1.465)
H15: at (0.506, -3.205, 1.689)
C16: at (-1.854, 2.673, 1.766)
C17: at (3.214, -2.522, -0.837)
O18: at (-0.790, -1.162, 0.028)
P19: at (1.732, -3.517, -0.388)
H20: at (-2.732, 4.051, 3.151)
C21: at (0.464, -2.621, -1.358)
H22: at (-0.851, -2.765, -3.006)
H23: at (-0.161, 1.306, -0.907)
H24: at (-1.997, 1.830, 2.427)
H25: at (-1.394, 5.814, -0.302)
H26: at (0.096, -4.298, -2.583)
C27: at (-2.263, 3.930, 2.183)
H28: at (3.080, -1.455, -0.658)
C29: at (1.458, -2.848, 1.301)
H30: at (-0.372, -0.734, -1.947)
H31: at (3.457, -2.683, -1.887)

Bonds of each atom but hydrogen, with their lengths:
C2: H3 1.094, O18 1.428, C21 1.500, H30 1.093
C5: C21 1.337, H22 1.083, H26 1.081
C7: C13 1.389, N14 1.334, H25 1.082
C8: C12 1.463, C13 1.396, C16 1.398
C11: H9 1.081, C12 1.342, O18 1.346
C12: C8 1.463, C11 1.342, H23 1.080
C13: C7 1.389, C8 1.396, H10 1.081
N14: C7 1.334, C27 1.339
C16: C8 1.398, H24 1.081, C27 1.386
C17: H1 1.091, P19 1.841, H28 1.090, H31 1.090
O18: C2 1.428, C11 1.346
P19: C17 1.841, C21 1.831, C29 1.837
C21: C2 1.500, C5 1.337, P19 1.831
C27: N14 1.339, C16 1.386, H20 1.082
C29: H4 1.090, H6 1.090, H15 1.088, P19 1.837

Double bonds: C5=C21, C11=C12
Aromatic bonds: C7:C13, C7:N14, C8:C13, C8:C16, N14:C27, C16:C27

SMILES: C=C(CO/C=C/c1ccncc1)P(C)C

Atoms in the order of the SMILES: C5, C21, C2, O18, C11, C12, C8, C16, C27, N14, C7, C13, P19, C17, C29